Calculated proton affinities (gas phase, 298.15 K, from a machine-learned potential, ±1.9 kJ/mol)

CC(Br)CCC#N

ion formed	atom	proton affinity (kJ/mol)
CC(Br)CCC#[NH+]	N	802

CC(Br)CCC=O

ion formed	atom	proton affinity (kJ/mol)
CC(Br)CCC=[OH+]	O	818

CC(Br)CCN(C)C

ion formed	atom	proton affinity (kJ/mol)
CC(Br)CC[NH+](C)C	N	973

CC(Br)CCS(C)(=O)=O

ion formed	atom	proton affinity (kJ/mol)
CC(Br)CCS(C)(=O)=[OH+]	O	833